Geometry (calculated, isolated molecules, Å, at the energy minimum)

27
C9H16OS
H -1.395 -2.608 -0.079
O 2.921 1.340 2.160
H 1.848 1.859 -0.599
H -2.508 1.482 -0.931
H 4.152 -0.604 -0.043
H 0.061 -0.850 1.776
C -1.667 -0.447 -0.322
C 1.394 1.880 0.395
H -1.258 -2.029 -1.740
H -2.837 -2.146 -0.968
H -0.557 1.540 1.258
H -2.131 -0.367 0.668
H 0.516 -1.959 0.492
C -0.199 -0.014 -0.181
C 0.555 -0.915 0.800
H -1.946 0.469 -2.263
C -1.792 -1.893 -0.797
C 2.189 0.952 1.276
H 0.267 -0.102 -1.170
C 2.022 -0.528 0.997
H 2.456 -1.080 1.827
S 2.951 -0.952 -0.518
H 1.487 2.889 0.791
H -3.448 0.083 -1.427
H -0.579 2.110 -0.401
C -2.434 0.456 -1.286
C -0.067 1.437 0.284
SMILES: CC(C)[C@H]1CCC(=O)[C@H](S)C1